## Geometry and vibrations, computed (gas phase, Å, at the energy minimum)

### NCOc1ncc(C(=O)O[C@H](Cl)C(=O)N(c2nnno2)C(F)F)s1, C9H7ClF2N6O5S

Harmonic vibrations (cm^-1): 14, 18, 24, 43, 49, 59, 65, 72, 97, 101, 118, 126, 138, 166, 176, 200, 229, 232, 295, 310, 319, 338, 347, 363, 409, 439, 453, 504, 523, 524, 544, 586, 633, 655, 656, 662, 680, 733, 753, 761, 771, 776, 781, 795, 814, 871, 911, 914, 943, 967, 1001, 1023, 1042, 1070, 1134, 1146, 1165, 1187, 1204, 1212, 1232, 1268, 1274, 1291, 1323, 1346, 1374, 1396, 1402, 1406, 1417, 1439, 1475, 1501, 1526, 1574, 1614, 1672, 1773, 1808, 3111, 3168, 3182, 3197, 3239, 3547, 3644
Zero-point energy: 122.0 kcal/mol
Entropy at 298.15 K (vibrations below 60 cm^-1 counted as 60): 668.2 J/(mol K)
Rotational constants (GHz): 0.525, 0.080, 0.078

31
C9H7ClF2N6O5S
C -0.3153 3.6571 -1.6722
N 1.0432 5.1298 -3.9086
C -0.1392 1.6371 -0.3898
H -0.9516 -4.2569 -0.6469
N 0.9459 3.3774 -1.4690
C 0.5980 -1.3126 1.5265
H 0.4946 4.8939 -4.7206
O 0.1230 -2.3433 -0.5755
H -0.0586 -1.1307 2.3685
C -0.3697 0.4294 0.3811
N -0.5813 -4.8671 4.4689
H -0.3213 6.4773 -3.1530
O -0.7711 4.7012 -2.3382
N -0.6787 -2.9038 3.5267
N -0.6942 -3.6456 4.6808
H 1.6161 4.3493 -3.6260
H 2.0126 1.8418 -0.4683
C -0.8638 -4.6534 0.3564
Cl 2.1716 -1.8207 2.1410
C 0.2677 5.6221 -2.8435
H 0.9031 5.8680 -1.9986
C -0.5207 -3.7966 2.5958
C 0.0735 -2.4297 0.6191
C 1.0417 2.2277 -0.7350
O -1.4471 -0.0288 0.6706
F 0.0098 -5.6730 0.3739
N -0.4282 -3.5941 1.2357
O -0.4472 -5.0331 3.0496
O 0.8010 -0.1527 0.7647
F -2.0441 -5.1242 0.7900
S -1.4696 2.5541 -1.0040

### CC(=O)O[C@H](Cc1ccccc1)B(O)O, C10H13BO4

Harmonic vibrations (cm^-1): 25, 45, 50, 58, 61, 92, 134, 171, 189, 235, 269, 294, 353, 406, 411, 439, 464, 528, 586, 591, 619, 629, 642, 689, 711, 758, 785, 802, 835, 859, 882, 928, 970, 986, 993, 1004, 1019, 1035, 1050, 1054, 1074, 1084, 1107, 1120, 1172, 1199, 1206, 1235, 1267, 1301, 1333, 1350, 1361, 1376, 1415, 1421, 1460, 1479, 1479, 1488, 1488, 1533, 1632, 1654, 1759, 3032, 3058, 3065, 3106, 3142, 3166, 3175, 3182, 3186, 3195, 3206, 3700, 3848
Zero-point energy: 141.1 kcal/mol
Entropy at 298.15 K (vibrations below 60 cm^-1 counted as 60): 515.6 J/(mol K)
Rotational constants (GHz): 0.910, 0.383, 0.309

28
C10H13BO4
C 0.2127 -0.6285 2.0274
C 0.6985 0.4017 -1.1644
O -1.5062 1.6326 -2.1514
H -2.5478 1.8691 0.6643
H 0.0619 1.8965 -3.1755
H 2.1819 -1.0273 -0.6639
C -1.0414 -2.6295 2.5114
H 0.5286 -2.8717 -0.4817
H -1.4527 3.2423 0.5806
C 0.2037 -2.4412 0.4575
C -1.2252 1.8129 -0.9850
H -0.9462 -4.1642 1.0124
H 2.1227 0.3364 0.4318
C 0.6343 -1.1621 0.8101
H 3.3705 1.5034 -2.9007
C 1.5020 -0.3660 -0.1255
C -0.6276 -3.1719 1.2993
O 2.9343 1.0290 -2.1889
H 0.5396 0.3632 2.3109
O 1.0275 1.9179 -3.2344
C -2.0726 2.5765 -0.0138
H -2.8312 3.1336 -0.5514
H -1.6837 -3.1970 3.1698
O -0.1260 1.3418 -0.4032
C -0.6183 -1.3554 2.8735
B 1.5828 1.1683 -2.2547
H -0.9320 -0.9287 3.8161
H 0.0098 -0.2816 -1.6705

### S[C@H]1CC[C@H](C2CC2)C1, C8H14S

Harmonic vibrations (cm^-1): 26, 84, 132, 180, 208, 272, 279, 333, 381, 453, 615, 636, 714, 774, 809, 832, 847, 882, 905, 920, 943, 964, 969, 1001, 1031, 1048, 1073, 1079, 1105, 1134, 1138, 1187, 1201, 1204, 1225, 1255, 1279, 1289, 1306, 1317, 1336, 1352, 1357, 1436, 1473, 1485, 1493, 1507, 1518, 2701, 3028, 3036, 3044, 3066, 3095, 3097, 3099, 3115, 3133, 3141, 3146, 3226, 3239
Zero-point energy: 127.4 kcal/mol
Entropy at 298.15 K (vibrations below 60 cm^-1 counted as 60): 401.3 J/(mol K)
Rotational constants (GHz): 2.984, 0.750, 0.700

23
C8H14S
C 1.3041 -0.1142 0.3904
H -1.6635 -0.1819 -2.5707
C -0.2011 0.8003 1.9889
H -0.4905 1.6182 2.6469
H 0.1442 0.7859 -1.2001
H -1.9146 0.2499 0.7463
H -2.2988 -1.8403 -2.1696
C -0.9690 0.7844 0.6625
H 1.9442 0.5514 2.3751
C 1.2676 0.8480 1.5769
H -0.3636 -0.1353 2.5313
H 0.0330 -2.7693 -2.3530
H 1.3359 -1.1340 0.7822
H 2.1792 0.0178 -0.2452
C -0.5797 -1.1787 -0.9179
C -0.0251 0.1048 -0.3632
H 0.6577 -1.1072 -2.7537
S 1.7769 2.4929 0.9761
H -1.1937 1.8021 0.3495
H -0.8186 -1.9256 -0.1685
C -0.0773 -1.7026 -2.2318
H 1.4267 3.1795 2.0695
C -1.4738 -1.1463 -2.1221

### Cc1ccc(C/C(O)=C\S)cc1, C10H12OS

Harmonic vibrations (cm^-1): 24, 31, 32, 73, 160, 175, 190, 207, 288, 332, 378, 392, 415, 426, 440, 467, 502, 607, 650, 719, 779, 793, 813, 840, 858, 861, 930, 946, 963, 968, 989, 1012, 1042, 1066, 1128, 1175, 1202, 1220, 1226, 1245, 1272, 1315, 1333, 1350, 1378, 1419, 1444, 1480, 1496, 1503, 1554, 1623, 1665, 1711, 2677, 3040, 3043, 3107, 3114, 3129, 3166, 3168, 3183, 3185, 3190, 3777
Zero-point energy: 121.3 kcal/mol
Entropy at 298.15 K (vibrations below 60 cm^-1 counted as 60): 468.6 J/(mol K)
Rotational constants (GHz): 2.116, 0.353, 0.336

24
C10H12OS
H 1.2419 -0.4178 -1.3020
C -1.5987 -1.4800 -1.3985
H -0.0054 -3.4303 -3.7103
C -0.8052 -1.7797 -0.1598
C 0.1169 1.2280 1.9942
H 1.2644 3.5470 2.5273
C -0.5100 0.0669 1.5431
H 2.3518 1.6289 -0.5018
O -2.4116 -0.3855 -1.3327
C 1.5503 1.1918 0.0800
C 1.8515 3.0437 1.7620
S -0.8030 -3.7511 -2.6833
H -2.2486 -1.8718 -3.3407
H -0.0867 -2.5651 -0.3862
H 2.8225 2.7974 2.1930
C -1.6158 -2.1994 -2.5279
C -0.1105 -0.5448 0.3595
H -0.2088 1.6859 2.9191
H 2.0226 3.7445 0.9461
H -2.1058 0.1783 -0.6143
H -1.4830 -2.1612 0.6076
C 1.1554 1.8058 1.2726
H -1.3130 -0.3694 2.1243
C 0.9287 0.0379 -0.3711

### N#CCN([SiH3])C(=O)O, C3H6N2O2Si

Harmonic vibrations (cm^-1): 24, 85, 97, 168, 197, 269, 309, 350, 466, 498, 512, 599, 701, 718, 750, 801, 924, 931, 963, 970, 976, 1127, 1148, 1248, 1334, 1390, 1428, 1468, 1812, 2276, 2294, 2297, 2298, 3085, 3138, 3814
Zero-point energy: 59.3 kcal/mol
Entropy at 298.15 K (vibrations below 60 cm^-1 counted as 60): 394.9 J/(mol K)
Rotational constants (GHz): 2.173, 1.437, 0.991

14
C3H6N2O2Si
C 0.2513 1.0075 -1.0222
H -0.5176 1.7748 -1.0740
N 0.0534 0.1894 0.1638
C 1.1999 -0.2877 0.7400
H -2.4521 0.4347 -0.1698
H -1.7380 0.1399 2.1208
O 0.8851 -1.0696 1.7985
Si -1.5418 -0.2916 0.7311
H 1.7189 -1.3825 2.1655
N 0.1261 -0.4159 -3.2269
O 2.3298 -0.0593 0.3893
C 0.1962 0.2138 -2.2604
H -1.7369 -1.7410 0.6041
H 1.2256 1.4874 -0.9597